# Calculated isomers (gas phase, 298.15 K)

## C8H10FNO3 (±0.2 kcal/mol)

isomer	relative enthalpy (kcal/mol)
C#C[C@H]1[C@H](OCC(N)=O)OC[C@H]1F	2.2
C#C[C@H]1[C@@H](OCC(N)=O)OC[C@H]1F	1.8
C#C[C@H]1[C@@H](OCC(N)=O)OC[C@@H]1F	0.8
C#C[C@H]1[C@H](OCC(N)=O)OC[C@@H]1F	0.0

## C5H12BO3P (±0.5 kcal/mol)

isomer	relative enthalpy (kcal/mol)
CP(C)/C=C/OCB(O)O	26.7
CP(C)[C@H](O)/C=C\B(O)O	22.2
CP(C)CC(=O)CB(O)O	0.0

## C13H21N5O2 (±0.3 kcal/mol)

isomer	relative enthalpy (kcal/mol)
CO[C@H]1CNC[C@@H]2CCCC[C@]21C(=O)Nc1ncn[nH]1	4.2
CO[C@H]1CNC[C@@H]2CCCC[C@@]21C(=O)Nc1ncn[nH]1	1.3
CO[C@H]1CNC[C@H]2CCCC[C@]21C(=O)Nc1ncn[nH]1	0.6
CO[C@H]1CNC[C@H]2CCCC[C@@]21C(=O)Nc1ncn[nH]1	0.0

## C13H11NO2 (±0.7 kcal/mol)

isomer	relative enthalpy (kcal/mol)
O=[N+]([O-])c1cccc2ccc(C3CC3)cc12	96.8
c1ccc(Oc2ncccc2[C@H]2CO2)cc1	57.4
COc1ccc(-c2cccnc2C=O)cc1	41.3
CC(=O)Oc1ncccc1-c1ccccc1	13.5
Cc1ccc(-c2ncccc2C(=O)O)cc1	8.6
O=C(O)Cc1cccnc1-c1ccccc1	8.6
CC(=O)Nc1cccc2ccc(C=O)cc12	8.0
CC(=O)c1cccc2ccc(C(N)=O)cc12	0.0

## C11H16O2SSi (±0.2 kcal/mol)

isomer	relative enthalpy (kcal/mol)
C[Si](C)(C)[C@H](O)/C=C\C(=O)c1cccs1	0.9
C[Si](C)(C)[C@H](O)/C=C/C(=O)c1cccs1	0.0

## C17H24N2O3 (±0.3 kcal/mol)

isomer	relative enthalpy (kcal/mol)
CC(=O)N[C@H]1C[C@@]2(Oc3cccc(CCO)n3)CCCC[C@H]12	8.5
CC(=O)N[C@H]1C[C@]2(Oc3cccc(CCO)n3)CCCC[C@@H]12	8.3
CC(=O)N[C@H]1C[C@@]2(Oc3cccc(CCO)n3)CCCC[C@@H]12	2.9
CC(=O)N[C@H]1C[C@]2(Oc3cccc(CCO)n3)CCCC[C@H]12	0.0